Calculated electron affinities of radicals (gas phase, 298.15 K, ±0.5 kcal/mol)

radical	anion	electron affinity (kcal/mol)
CC(C)(C)CC([O])CC(C)(C)C	CC(C)(C)CC([O-])CC(C)(C)C	51.0